**Enthalpies of isomers, calculated (isolated molecules, 298.15 K)**

C13H12O2 (±0.7 kcal/mol)

isomer: relative enthalpy (kcal/mol)
- CC(=O)c1ccc(Cc2ccccc2)o1: 0.0
- COC(=O)c1cccc(C#CC2CC2)c1: 40.1
- C#Cc1cccc(OC(C)=O)c1C1CC1: 41.7

C8H15BO2 (±0.2 kcal/mol)

- OB(O)[C@H]1CC[C@H]1C1CCC1: 0.0
- OB(O)[C@H]1CC[C@@H]1C1CCC1: 0.2

C11H12ClNO2 (±0.7 kcal/mol)

- CC(=O)N[C@H](C=O)Cc1ccc(Cl)cc1: 0.0
- CC(=O)C[C@H](Cc1ccc(Cl)cc1)N=O: 56.2
- C=CC[C@H](Cl)Cc1ccc([N+](=O)[O-])cc1: 77.8